# Bond dissociation enthalpies, computed (gas phase, 298.15 K, machine-learned potential, ±0.02 eV)

## C=C(C)C(=C)COC=CC(F)F

bond	radicals formed	bond dissociation enthalpy (eV)
C-C	C=[C]C(=C)COC=CC(F)F + methyl radical, [CH3]	4.034
C-C	C=[C]C + C=[C]COC=CC(F)F	4.825
C-C	C=[C]C(=C)C + [CH2]OC=CC(F)F	3.948
C-O	[CH2]C(=C)C(=C)C + [O]C=CC(F)F	2.431
C-O	C=C(C)C(=C)C[O] + [CH]=CC(F)F	4.426
C-C	[CH]=COCC(=C)C(=C)C + F[CH]F	4.643
C-F	C=C(C)C(=C)COC=C[CH]F + fluorine atom, [F]	4.640
C-H	[CH]=C(C)C(=C)COC=CC(F)F + hydrogen atom, [H]	4.862
C-H	[CH2]C(=C)C(=C)COC=CC(F)F + hydrogen atom, [H]	3.940
C-H	[CH]=C(COC=CC(F)F)C(=C)C + hydrogen atom, [H]	4.864
C-H	C=C(C)C(=C)[CH]OC=CC(F)F + hydrogen atom, [H]	3.770
C-H	C=C(C)C(=C)CO[C]=CC(F)F + hydrogen atom, [H]	4.728
C-H	C=C(C)C(=C)COC=[C]C(F)F + hydrogen atom, [H]	4.945
C-H	C=C(C)C(=C)COC=C[C](F)F + hydrogen atom, [H]	4.113

## CCC(=O)C=CCl

bond	radicals formed	bond dissociation enthalpy (eV)
C-C	methyl radical, [CH3] + [CH2]C(=O)C=CCl	3.652
C-C	ethyl radical, [CH2]C + O=[C]C=CCl	3.644
C-C	CC[C]=O + [CH]=CCl	4.186
C-Cl	[CH]=CC(=O)CC + chlorine atom, [Cl]	4.089
C-H	[CH2]CC(=O)C=CCl + hydrogen atom, [H]	4.408
C-H	C[CH]C(=O)C=CCl + hydrogen atom, [H]	3.927
C-H	CCC(=O)[C]=CCl + hydrogen atom, [H]	4.886
C-H	CCC(=O)C=[C]Cl + hydrogen atom, [H]	4.720

## C=Cc1ccc2cc(C#N)oc2c1

bond	radicals formed	bond dissociation enthalpy (eV)
C-C	vinyl radical, [CH]=C + N#Cc1cc2cc[c]cc2o1	5.053
C-C	C=Cc1ccc2c[c]oc2c1 + [C]#N	5.972
C-H	[CH]=Cc1ccc2cc(C#N)oc2c1 + hydrogen atom, [H]	4.810
C-H	C=[C]c1ccc2cc(C#N)oc2c1 + hydrogen atom, [H]	4.433
C-H	C=Cc1[c]cc2cc(C#N)oc2c1 + hydrogen atom, [H]	4.895
C-H	C=Cc1c[c]c2cc(C#N)oc2c1 + hydrogen atom, [H]	4.937
C-H	C=Cc1ccc2[c]c(C#N)oc2c1 + hydrogen atom, [H]	5.252
C-H	C=Cc1[c]c2oc(C#N)cc2cc1 + hydrogen atom, [H]	5.002